# Proton affinities (calculated, gas phase, 298.15 K, machine-learned potential, ±2 kJ/mol)

## CC1CC(S(C)(=O)=O)CCC1C(C)(C)C

ion formed                         atom  proton affinity (kJ/mol)
CC1CC(S(C)(=O)=[OH+])CCC1C(C)(C)C  O     840

## NC1CC1C=CCF

ion formed        atom  proton affinity (kJ/mol)
[NH3+]C1CC1C=CCF  N     912

## NCC1CN(O)CCO1

ion formed          atom  proton affinity (kJ/mol)
[NH3+]CC1CN(O)CCO1  N     934
NCC1C[NH+](O)CCO1   N     934

## NCCC#CCCc1ccccc1

ion formed             atom  proton affinity (kJ/mol)
[NH3+]CCC#CCCc1ccccc1  N     975